Proton affinities, computed (gas phase, 298.15 K, from a machine-learned potential, ±2 kJ/mol)

O=C(OC(F)(F)F)c1ccccc1[N+](=O)[O-]

| ion formed | atom | proton affinity (kJ/mol) |
| --- | --- | --- |
| O=[N+]([O-])c1ccccc1C(=[OH+])OC(F)(F)F | O | 813 |

CCOc1nnc(N=CC(C#N)C(CC)(CC=O)c2cnsn2)o1

| ion formed | atom | proton affinity (kJ/mol) |
| --- | --- | --- |
| CCOc1n[nH+]c(N=CC(C#N)C(CC)(CC=O)c2cnsn2)o1 | N | 921 |
| CCOc1[nH+]nc(N=CC(C#N)C(CC)(CC=O)c2cnsn2)o1 | N | 917 |
| CCOc1nnc([NH+]=CC(C#N)C(CC)(CC=O)c2cnsn2)o1 | N | 895 |
| CCOc1nnc(N=CC(C#N)C(CC)(CC=O)c2cns[nH+]2)o1 | N | 891 |
| CCOc1nnc(N=CC(C#N)C(CC)(CC=O)c2c[nH+]sn2)o1 | N | 857 |
| CCOc1nnc(N=CC(C#[NH+])C(CC)(CC=O)c2cnsn2)o1 | N | 826 |
| CC[OH+]c1nnc(N=CC(C#N)C(CC)(CC=O)c2cnsn2)o1 | O | 720 |

NCC(=O)c1cccc(Cc2ccccc2)c1

| ion formed | atom | proton affinity (kJ/mol) |
| --- | --- | --- |
| [NH3+]CC(=O)c1cccc(Cc2ccccc2)c1 | N | 943 |
| NCC(=[OH+])c1cccc(Cc2ccccc2)c1 | O | 927 |

CS(=O)(=O)OCCO

| ion formed | atom | proton affinity (kJ/mol) |
| --- | --- | --- |
| CS(=O)(=[OH+])OCCO | O | 842 |
| CS(=O)(=O)[OH+]CCO | O | 763 |

COC(=O)c1cccc(C(=O)NCO)c1

| ion formed | atom | proton affinity (kJ/mol) |
| --- | --- | --- |
| COC(=O)c1cccc(C(=[OH+])NCO)c1 | O | 888 |
| COC(=[OH+])c1cccc(C(=O)NCO)c1 | O | 841 |
| C[OH+]C(=O)c1cccc(C(=O)NCO)c1 | O | 747 |

CC(CN)C[N+](=O)[O-]

| ion formed | atom | proton affinity (kJ/mol) |
| --- | --- | --- |
| CC(C[NH3+])C[N+](=O)[O-] | N | 919 |

CNC(=O)COS(C)(=O)=O

| ion formed | atom | proton affinity (kJ/mol) |
| --- | --- | --- |
| CNC(=[OH+])COS(C)(=O)=O | O | 896 |

CC(=O)NC1CC(=O)N(S(C)(=O)=O)C1

| ion formed | atom | proton affinity (kJ/mol) |
| --- | --- | --- |
| CC(=O)NC1CC(=[OH+])N(S(C)(=O)=O)C1 | O | 909 |
| CC(=[OH+])NC1CC(=O)N(S(C)(=O)=O)C1 | O | 896 |
| CC(=O)NC1CC(=O)N(S(C)(=O)=[OH+])C1 | O | 883 |

FC(F)(F)CC=Cc1cccc(S)c1

| ion formed | atom | proton affinity (kJ/mol) |
| --- | --- | --- |
| FC(F)(F)CC=Cc1cccc([SH2+])c1 | S | 789 |

CC(C)(C)c1cnc(O)c2c(F)c(C=NO)nc(OC(F)(F)F)c12

| ion formed | atom | proton affinity (kJ/mol) |
| --- | --- | --- |
| CC(C)(C)c1c[nH+]c(O)c2c(F)c(C=NO)nc(OC(F)(F)F)c12 | N | 926 |
| CC(C)(C)c1cnc(O)c2c(F)c(C=[NH+]O)nc(OC(F)(F)F)c12 | N | 916 |
| CC(C)(C)c1cnc(O)c2c(F)c(C=NO)[nH+]c(OC(F)(F)F)c12 | N | 903 |
| CC(C)(C)c1cnc([OH2+])c2c(F)c(C=NO)nc(OC(F)(F)F)c12 | O | 754 |
| CC(C)(C)c1cnc(O)c2c(F)c(C=NO)nc([OH+]C(F)(F)F)c12 | O | 712 |

CCN1CCC(F)C1

| ion formed | atom | proton affinity (kJ/mol) |
| --- | --- | --- |
| CC[NH+]1CCC(F)C1 | N | 959 |

COc1nccc(O)n1

| ion formed | atom | proton affinity (kJ/mol) |
| --- | --- | --- |
| COc1nc(O)cc[nH+]1 | N | 933 |
| COc1nccc(O)[nH+]1 | N | 901 |
| C[OH+]c1nccc(O)n1 | O | 773 |
| COc1nccc([OH2+])n1 | O | 712 |